# Computed bond dissociation enthalpy by substituent (isolated molecules, 298.15 K, ±2 kJ/mol)

| substituent | molecule | product | bond dissociation enthalpy (kJ/mol) |
| --- | --- | --- | --- |
| mercapto | O=P(O)(O)OP(=O)(O)OCS | O=P(O)(O)OP(=O)(O)O[CH]S + [H] | 407 |
| propynyl | CC#CCOP(=O)(O)OP(=O)(O)O | CC#C[CH]OP(=O)(O)OP(=O)(O)O + [H] | 374 |
| isopropenyl | C=C(C)COP(=O)(O)OP(=O)(O)O | C=C(C)[CH]OP(=O)(O)OP(=O)(O)O + [H] | 365 |
| propargyl | C#CCCOP(=O)(O)OP(=O)(O)O | C#CC[CH]OP(=O)(O)OP(=O)(O)O + [H] | 421 |
| chloromethyl | O=P(O)(O)OP(=O)(O)OCCCl | O=P(O)(O)OP(=O)(O)O[CH]CCl + [H] | 412 |
| methoxy | COCOP(=O)(O)OP(=O)(O)O | CO[CH]OP(=O)(O)OP(=O)(O)O + [H] | 413 |
| trifluoromethoxy | O=P(O)(O)OP(=O)(O)OCOC(F)(F)F | O=P(O)(O)OP(=O)(O)O[CH]OC(F)(F)F + [H] | 430 |
| 2-hydroxyethyl | O=P(O)(O)OP(=O)(O)OCCCO | O=P(O)(O)OP(=O)(O)O[CH]CCO + [H] | 419 |
| cyclobutyl | O=P(O)(O)OP(=O)(O)OCC1CCC1 | O=P(O)(O)OP(=O)(O)O[CH]C1CCC1 + [H] | 414 |
| isopropyl | CC(C)COP(=O)(O)OP(=O)(O)O | CC(C)[CH]OP(=O)(O)OP(=O)(O)O + [H] | 422 |
| 4-chlorophenyl | O=P(O)(O)OP(=O)(O)OCc1ccc(Cl)cc1 | O=P(O)(O)OP(=O)(O)O[CH]c1ccc(Cl)cc1 + [H] | 369 |
| trifluoromethyl | O=P(O)(O)OP(=O)(O)OCC(F)(F)F | O=P(O)(O)OP(=O)(O)O[CH]C(F)(F)F + [H] | 426 |
| 4-aminophenyl | Nc1ccc(COP(=O)(O)OP(=O)(O)O)cc1 | Nc1ccc([CH]OP(=O)(O)OP(=O)(O)O)cc1 + [H] | 391 |
| tert-butyl | CC(C)(C)COP(=O)(O)OP(=O)(O)O | CC(C)(C)[CH]OP(=O)(O)OP(=O)(O)O + [H] | 425 |
| 4-fluorophenyl | O=P(O)(O)OP(=O)(O)OCc1ccc(F)cc1 | O=P(O)(O)OP(=O)(O)O[CH]c1ccc(F)cc1 + [H] | 366 |
| chloro | O=P(O)(O)OP(=O)(O)OCCl | O=P(O)(O)OP(=O)(O)O[CH]Cl + [H] | 419 |
| fluoro | O=P(O)(O)OP(=O)(O)OCF | O=P(O)(O)OP(=O)(O)O[CH]F + [H] | 431 |
| fluoromethyl | O=P(O)(O)OP(=O)(O)OCCF | O=P(O)(O)OP(=O)(O)O[CH]CF + [H] | 422 |
| 4-methoxyphenyl | COc1ccc(COP(=O)(O)OP(=O)(O)O)cc1 | COc1ccc([CH]OP(=O)(O)OP(=O)(O)O)cc1 + [H] | 386 |
| dihydroxyboryl | O=P(O)(O)OP(=O)(O)OCB(O)O | O=P(O)(O)OP(=O)(O)O[CH]B(O)O + [H] | 396 |